Computed enthalpies of isomers (gas phase, 298.15 K):

C11H12BClN4O2S (±1.3 kJ/mol):

| isomer | relative enthalpy (kJ/mol) |
| --- | --- |
| CSc1c(B(O)O)ccc(C)c1/N=C/n1ncc(Cl)n1 | 0.0 |
| CSc1c(B(O)O)ccc(C)c1/N=C\n1ncc(Cl)n1 | 21.0 |

C10H15NO2S (±3 kJ/mol):

| isomer | relative enthalpy (kJ/mol) |
| --- | --- |
| CC(C)(C)c1ccncc1S(C)(=O)=O | 67.6 |
| CC(C)(C)c1cccnc1S(C)(=O)=O | 61.0 |
| C=C([C@@H]1CC[C@H](C#N)CC1)S(C)(=O)=O | 77.8 |
| CSc1oc(C(C)C)cc1NC(C)=O | 0.0 |
| CC(C)(C)NS(=O)(=O)c1ccccc1 | 8.4 |
| CN(CCCO)C(=O)Cc1cccs1 | 22.8 |

C7H8N2O2 (±0.9 kJ/mol):

| isomer | relative enthalpy (kJ/mol) |
| --- | --- |
| C#C[C@H]1NC(=O)[C@H]1NC(C)=O | 0.0 |
| C#C[C@H]1NC(=O)[C@@H]1NC(C)=O | 0.2 |

C13H10F3N5O2 (±4 kJ/mol):

| isomer | relative enthalpy (kJ/mol) |
| --- | --- |
| Cc1nc(NC(=O)Nc2ccccc2C#COC(F)(F)F)n[nH]1 | 70.5 |
| O=C(Nc1nnc2c(n1)OCCC2)c1cc(C(F)(F)F)ccn1 | 0.0 |

C9H14S (±0.8 kJ/mol):

| isomer | relative enthalpy (kJ/mol) |
| --- | --- |
| C=C[C@H]1C=CCC[C@H]1SC | 0.1 |
| C=C[C@H]1C=CCC[C@@H]1SC | 0.0 |

C10H13F3N4S (±1.2 kJ/mol):

| isomer | relative enthalpy (kJ/mol) |
| --- | --- |
| FC(F)(F)[C@H]1CCCCN[C@H]1Sc1ccnnn1 | 0.0 |
| FC(F)(F)[C@H]1CCCCN[C@@H]1Sc1ccnnn1 | 6.6 |

C10H14N8O (±1.2 kJ/mol):

| isomer | relative enthalpy (kJ/mol) |
| --- | --- |
| C[C@H](c1ccnnn1)c1nncc([C@](C)(N)NO)n1 | 0.0 |
| C[C@H](c1ccnnn1)c1nncc([C@@](C)(N)NO)n1 | 5.0 |

C8H11F3 (±0.9 kJ/mol):

| isomer | relative enthalpy (kJ/mol) |
| --- | --- |
| FC(F)(F)[C@H]1C[C@@H]1C1CCC1 | 0.0 |
| FC(F)(F)[C@H]1C[C@H]1C1CCC1 | 7.9 |